Geometry and vibrations (calculated, gas phase, Å, at the energy minimum):

**N[C@H](CS)CBr, C3H8BrNS**

Vibrational wavenumbers, cm⁻¹: 51, 164, 187, 224, 277, 321, 329, 408, 544, 676, 698, 776, 842, 870, 933, 986, 1085, 1139, 1143, 1182, 1246, 1280, 1323, 1375, 1408, 1460, 1477, 1651, 2697, 3049, 3090, 3095, 3152, 3164, 3489, 3583
Zero-point energy: 70.6 kcal/mol
Entropy at 298.15 K (vibrations below 60 cm^-1 counted as 60): 373.6 J/(mol K)
Rotational constants (GHz): 2.795, 0.959, 0.786

14
N[C@H](CS)CBr C3H8BrNS
H -0.47 -0.20 2.12
C -0.27 -0.62 0.04
N -1.69 -0.33 -0.16
H 0.48 0.82 -1.39
H 1.26 2.08 0.57
H -1.82 0.67 -0.30
H -0.17 -1.69 0.21
H 0.21 -0.80 -2.06
H 1.21 -0.21 1.57
H -2.04 -0.80 -0.99
S 0.12 1.90 1.24
Br 2.44 -0.65 -0.99
C 0.20 0.08 1.31
C 0.54 -0.24 -1.19

**Sc1cc(C2CC2)no1, C6H7NOS**

Vibrational wavenumbers, cm⁻¹: 20, 87, 122, 152, 238, 267, 378, 431, 513, 636, 660, 710, 793, 800, 835, 906, 916, 930, 952, 988, 1004, 1061, 1091, 1096, 1128, 1131, 1212, 1218, 1241, 1352, 1470, 1478, 1499, 1525, 1607, 2708, 3150, 3156, 3188, 3243, 3256, 3280
Zero-point energy: 75.0 kcal/mol
Entropy at 298.15 K (vibrations below 60 cm^-1 counted as 60): 388.1 J/(mol K)
Rotational constants (GHz): 5.560, 0.674, 0.631

16
Sc1cc(C2CC2)no1 C6H7NOS
H -1.47 -1.15 0.94
H -2.84 -1.00 -1.14
C 0.36 0.95 1.31
H 0.07 -1.95 -1.61
H -1.50 -0.05 -1.94
H -1.25 -2.92 -0.80
C 1.47 1.64 0.96
C -1.78 -0.81 -1.23
S 2.31 2.94 1.76
H 3.51 2.62 1.26
N 1.07 0.22 -0.71
H -0.21 1.03 2.22
C -0.95 -0.89 0.03
C -0.84 -1.95 -1.03
O 1.91 1.24 -0.24
C 0.15 0.07 0.21

**COC(=O)c1ccc(S(C)(=O)=O)nc1, C8H9NO4S**

Vibrational wavenumbers, cm⁻¹: 34, 51, 64, 107, 128, 159, 191, 194, 215, 229, 305, 319, 336, 385, 410, 424, 483, 498, 533, 564, 638, 737, 747, 778, 800, 848, 889, 973, 975, 981, 1002, 1019, 1044, 1127, 1144, 1155, 1186, 1203, 1227, 1280, 1308, 1338, 1349, 1379, 1403, 1454, 1466, 1480, 1497, 1501, 1508, 1614, 1635, 1787, 3065, 3070, 3155, 3170, 3187, 3189, 3210, 3213, 3228
Zero-point energy: 106.6 kcal/mol
Entropy at 298.15 K (vibrations below 60 cm^-1 counted as 60): 487.5 J/(mol K)
Rotational constants (GHz): 1.970, 0.273, 0.254

23
COC(=O)c1ccc(S(C)(=O)=O)nc1 C8H9NO4S
H -3.50 -3.52 -1.01
S -2.41 -1.64 -1.78
O 2.89 2.00 0.16
C -0.24 0.28 0.82
H -1.76 -3.56 -0.58
H 3.64 2.12 2.64
C 1.92 1.59 0.74
H -2.90 -2.52 0.34
H 1.82 0.84 -1.81
O -1.91 -2.19 -3.00
H 0.01 -0.58 -2.89
C -1.07 -0.72 -1.04
O -3.57 -0.81 -1.78
C 0.97 0.47 -1.25
C 0.86 0.77 0.10
O 1.68 1.81 2.04
H -0.34 0.49 1.87
H 2.34 2.69 3.73
C -0.02 -0.30 -1.85
N -1.20 -0.45 0.25
C 2.68 2.61 2.70
C -2.66 -2.95 -0.62
H 2.74 3.58 2.23

**Cc1ccc([C@H](CCl)CC=O)cc1, C11H13ClO**

Vibrational wavenumbers, cm⁻¹: 22, 38, 49, 76, 85, 137, 150, 195, 212, 234, 281, 348, 376, 413, 459, 524, 533, 650, 679, 706, 727, 756, 801, 832, 838, 852, 867, 952, 963, 984, 1007, 1035, 1040, 1065, 1072, 1119, 1132, 1189, 1206, 1219, 1235, 1248, 1283, 1318, 1332, 1338, 1374, 1402, 1418, 1420, 1447, 1455, 1490, 1497, 1502, 1555, 1623, 1666, 1780, 2932, 3026, 3040, 3064, 3077, 3089, 3106, 3128, 3152, 3160, 3172, 3179, 3192
Zero-point energy: 133.7 kcal/mol
Entropy at 298.15 K (vibrations below 60 cm^-1 counted as 60): 489.0 J/(mol K)
Rotational constants (GHz): 1.146, 0.379, 0.323

26
Cc1ccc([C@H](CCl)CC=O)cc1 C11H13ClO
H -0.02 -3.02 -1.29
C 1.55 1.80 1.15
H -2.93 -1.65 -3.07
C 0.05 -0.07 0.39
C -1.90 -1.98 -2.97
C 2.80 1.43 0.41
C 0.35 -1.39 0.04
C -1.54 -0.01 -1.43
H 1.41 -0.14 2.02
H -1.39 -1.72 -3.90
C -0.91 0.61 -0.36
O 3.22 0.31 0.29
H 3.35 2.29 -0.03
H -1.00 1.72 2.26
H 1.86 2.37 2.03
H 1.11 -1.92 0.60
H -0.91 0.06 2.87
C -1.24 -1.33 -1.79
C -0.28 -2.00 -1.04
H 0.97 2.48 0.53
C 0.73 0.58 1.57
Cl 0.40 1.55 4.13
C -0.33 0.94 2.61
H -1.17 1.63 -0.12
H -2.29 0.53 -2.00
H -1.89 -3.06 -2.88

**CN(C)[C@H]1CN1c1ccc(C(F)(F)F)cc1, C11H13F3N2**

Vibrational wavenumbers, cm⁻¹: 7, 44, 53, 68, 99, 137, 176, 212, 244, 248, 261, 301, 334, 349, 397, 415, 436, 443, 477, 509, 531, 585, 605, 635, 648, 746, 756, 798, 820, 842, 860, 938, 960, 970, 985, 1015, 1031, 1066, 1077, 1090, 1115, 1122, 1126, 1132, 1160, 1172, 1196, 1199, 1201, 1230, 1261, 1327, 1333, 1339, 1347, 1358, 1426, 1439, 1448, 1471, 1493, 1503, 1505, 1510, 1522, 1561, 1628, 1664, 2941, 2950, 3024, 3082, 3085, 3120, 3130, 3134, 3190, 3192, 3210, 3211, 3226
Zero-point energy: 143.6 kcal/mol
Entropy at 298.15 K (vibrations below 60 cm^-1 counted as 60): 512.1 J/(mol K)
Rotational constants (GHz): 1.553, 0.207, 0.194

29
CN(C)[C@H]1CN1c1ccc(C(F)(F)F)cc1 C11H13F3N2
C 1.25 -0.32 0.10
C 2.86 1.21 1.02
C -2.16 0.83 0.23
C 2.56 0.10 0.25
N -1.11 -0.09 0.65
C 0.52 1.49 1.51
C 1.84 1.91 1.66
C 0.21 0.38 0.74
H -1.05 -2.72 -0.06
H 2.07 2.78 2.26
H -4.06 -2.14 -2.01
H -2.32 -3.51 -1.01
H 1.01 -1.19 -0.50
H 3.35 -0.44 -0.25
C -1.68 -2.63 -0.94
H -1.86 1.84 -0.03
H -4.01 -0.39 -1.80
C 4.28 1.63 1.21
C -1.70 -0.28 -0.65
F 4.40 2.94 1.46
N -2.51 -1.44 -0.81
H -1.07 -0.00 -1.50
C -3.40 -1.28 -1.94
F 4.86 0.99 2.24
F 5.03 1.36 0.13
H -1.04 -2.59 -1.84
H -2.86 -1.18 -2.89
H -3.10 0.71 0.75
H -0.28 2.03 2.01

**O=[N+]([O-])[C@H](Br)Cc1ccncc1, C7H7BrN2O2**

Vibrational wavenumbers, cm⁻¹: 30, 42, 70, 79, 170, 176, 236, 273, 367, 383, 460, 529, 584, 637, 675, 682, 754, 802, 818, 876, 878, 889, 978, 985, 1006, 1009, 1075, 1093, 1110, 1190, 1229, 1238, 1246, 1272, 1320, 1356, 1376, 1388, 1447, 1478, 1532, 1612, 1627, 1647, 3077, 3135, 3169, 3172, 3179, 3188, 3201
Zero-point energy: 86.8 kcal/mol
Entropy at 298.15 K (vibrations below 60 cm^-1 counted as 60): 444.7 J/(mol K)
Rotational constants (GHz): 1.556, 0.356, 0.323

19
O=[N+]([O-])[C@H](Br)Cc1ccncc1 C7H7BrN2O2
C -2.35 -0.76 1.05
C 0.29 0.61 -1.30
C -0.22 0.93 1.16
N 2.32 -0.45 -0.33
C 1.35 -0.46 -1.48
O 2.57 -1.53 0.18
C -1.01 0.62 2.26
Br 2.37 -0.19 -3.10
C -1.63 -0.52 -0.12
N -2.06 -0.20 2.23
H 0.95 -1.47 -1.51
H 0.79 1.58 -1.24
H -0.33 0.60 -2.19
H 0.62 1.60 1.25
C -0.54 0.35 -0.07
H -1.92 -0.99 -1.04
H -3.20 -1.42 1.03
H -0.78 1.06 3.22
O 2.77 0.63 0.01